Computed enthalpies of isomers (gas phase, 298.15 K, ±0.2 kcal/mol)

C4H11NSi:

| isomer | enthalpy above the lowest of these (kcal/mol) |
| --- | --- |
| CN(C)/C=C/[SiH3] | 3.3 |
| CCC/N=C/[SiH3] | 2.6 |
| C=CC[C@@H](N)[SiH3] | 3.6 |
| C/C([SiH3])=C/CN | 0.0 |

C4H8F2OSi:

| isomer | enthalpy above the lowest of these (kcal/mol) |
| --- | --- |
| O/C(=C\C(F)F)C[SiH3] | 0.0 |
| O/C(=C/C(F)F)C[SiH3] | 1.2 |

C6H10OS:

| isomer | enthalpy above the lowest of these (kcal/mol) |
| --- | --- |
| CO[C@@H]1C[C@H]1/C=C/S | 1.1 |
| CO[C@@H]1C[C@@H]1/C=C\S | 0.0 |
| CO[C@@H]1C[C@H]1/C=C\S | 0.1 |
| CO[C@@H]1C[C@@H]1/C=C/S | 0.6 |

C11H12O4:

| isomer | enthalpy above the lowest of these (kcal/mol) |
| --- | --- |
| C=C[C@@H](OC/C=C\c1ccco1)C(=O)O | 0.6 |
| C=C[C@@H](OC/C=C/c1ccco1)C(=O)O | 0.0 |